## Bonds broken and formed (computed, gas phase, 298.15 K, bond dissociation enthalpies in kJ/mol, from a machine-learned potential, ±2 kJ/mol)

C=C([SiH3])COC=CN + hydrogen sulfide (S) -> NS + C=COCC(=C)[SiH3]
Broken: N-C in C=C([SiH3])COC=CN 422.1, S-H in hydrogen sulfide (S) 380.5
Formed: N-S in NS 278.6, C-H in C=COCC(=C)[SiH3] 472.1
ΔH = 802.6 - 750.7 = 51.9 kJ/mol